Electron affinities of radicals, calculated (gas phase, 298.15 K, ±3 kJ/mol):

radical	anion	electron affinity (kJ/mol)
CCn1nc(N[N]C(C)(C)C)nc1N(CN)CO	CCn1nc(N[N-]C(C)(C)C)nc1N(CN)CO	72.6
CCn1nc([N]NC(C)(C)C)nc1N(CN)CO	CCn1nc([N-]NC(C)(C)C)nc1N(CN)CO	134.7
[CH2]C(=O)NC=CC=N	[CH2-]C(=O)NC=CC=N	205.1
CC(=O)[N]C=CC=N	CC(=O)[N-]C=CC=N	277.5
CCn1nc(NNC(C)(C)C)nc1N(CN)C[O]	CCn1nc(NNC(C)(C)C)nc1N(CN)C[O-]	278.6